Calculated positions (Å), relaxed positions (Å), forces (eV/Å, ±0.009) and work on the way back, half of force times distance (eV), distorted molecules. Atoms in the order of the SMILES, hydrogens last

C=CC/C(CBr)=N/C

{"atoms": ["C", "C", "C", "C", "C", "Br", "N", "C", "H", "H", "H", "H", "H", "H", "H", "H", "H", "H"],
 "positions": [[-2.89, -0.78, -0.23], [-1.62, -1.19, -0.34], [-0.57, -0.47, -1.13], [0.53, 0.05, -0.23], [0.14, 1.19, 0.68], [0.36, 2.88, -0.28], [1.54, -0.43, -0.27], [2.73, 0.03, 0.58], [-3.23, 0.12, -0.73], [-3.61, -1.33, 0.35], [-1.31, -2.09, 0.17], [-0.1, -1.14, -1.85], [-1.02, 0.37, -1.66], [-0.91, 1.14, 0.95], [0.76, 1.26, 1.56], [2.8, 1.12, 0.55], [2.58, -0.28, 1.62], [3.68, -0.38, 0.25]],
 "relaxed_positions": [[-2.89, -0.78, -0.23], [-1.62, -1.19, -0.34], [-0.57, -0.47, -1.13], [0.53, 0.05, -0.23], [0.14, 1.19, 0.68], [0.36, 2.88, -0.28], [1.68, -0.49, -0.27], [2.73, 0.03, 0.58], [-3.23, 0.12, -0.73], [-3.61, -1.33, 0.35], [-1.31, -2.09, 0.17], [-0.1, -1.14, -1.85], [-1.02, 0.37, -1.66], [-0.91, 1.14, 0.95], [0.76, 1.26, 1.56], [2.8, 1.12, 0.55], [2.58, -0.28, 1.62], [3.68, -0.38, 0.25]],
 "forces": [[-0.02, -0.05, 0.04], [0.0, 0.03, -0.06], [-0.71, 0.07, -0.19], [-13.07, 6.34, 0.62], [-0.55, 0.51, 0.21], [-0.01, -0.02, 0.02], [16.32, -6.74, 0.24], [-1.59, 0.03, -0.5], [0.0, 0.01, -0.01], [0.01, 0.02, 0.0], [-0.01, 0.01, 0.0], [0.03, 0.03, 0.03], [-0.05, -0.01, -0.02], [0.0, 0.05, 0.04], [0.0, -0.03, -0.02], [0.06, -0.02, 0.03], [-0.06, -0.01, -0.08], [-0.35, -0.21, -0.36]],
 "work": [[0.0], [0.0], [0.0], [0.0], [0.0], [0.0], [1.34], [0.0], [0.0], [0.0], [0.0], [0.0], [0.0], [0.0], [0.0], [0.0], [0.0], [0.0]]}

Sum of the work: 1.34 eV. Energy above the relaxed shape: 1.16 eV

CN(/C=C/Br)CCCl

{"atoms": ["C", "N", "C", "C", "Br", "C", "C", "Cl", "H", "H", "H", "H", "H", "H", "H", "H", "H"],
 "positions": [[-1.01, 0.34, 1.35], [0.03, -0.42, 0.45], [1.16, 0.19, 0.69], [1.67, 1.21, 0.85], [3.48, 1.89, 0.86], [-0.42, -1.18, -0.6], [-0.66, -0.26, -1.79], [-1.44, -1.22, -3.26], [-2.03, -0.38, 1.4], [-0.58, 0.51, 2.15], [-1.21, 1.21, 0.98], [2.08, -0.27, -0.27], [1.05, 1.94, 1.56], [0.45, -1.92, -0.8], [-1.07, -1.85, -0.37], [-1.76, 0.31, -1.45], [0.06, 0.49, -2.14]],
 "relaxed_positions": [[-0.93, 0.19, 1.32], [0.1, -0.45, 0.53], [1.31, 0.21, 0.42], [1.65, 1.33, 1.06], [3.4, 2.02, 0.92], [-0.33, -1.21, -0.63], [-0.86, -0.32, -1.74], [-1.37, -1.32, -3.12], [-1.8, -0.46, 1.35], [-0.57, 0.33, 2.34], [-1.23, 1.16, 0.92], [2.03, -0.28, -0.23], [1.01, 1.89, 1.72], [0.51, -1.79, -1.0], [-1.11, -1.91, -0.32], [-1.73, 0.25, -1.43], [-0.09, 0.36, -2.1]],
 "forces": [[-4.64, -8.92, -6.86], [-4.59, 1.81, 5.72], [0.24, -15.75, -10.35], [4.83, 17.72, 7.53], [-0.76, -0.72, -0.35], [7.96, 1.99, -3.88], [-5.95, 0.19, 0.21], [1.2, 0.74, 1.11], [2.89, 2.16, 0.17], [3.72, 0.79, 8.13], [-1.59, 4.74, -2.64], [-2.01, -0.18, 2.43], [1.39, -0.7, -1.54], [-0.74, 1.2, -0.32], [-5.33, -3.39, 1.46], [3.38, -0.96, -1.04], [0.03, -0.71, 0.22]],
 "work": [[0.59], [0.04], [1.26], [1.81], [-0.03], [0.39], [0.59], [0.08], [0.24], [0.72], [-0.02], [0.1], [-0.13], [0.09], [0.24], [0.07], [0.05]]}

Sum of the work: 6.08 eV. Energy above the relaxed shape: 7.20 eV